**Conformers of C[Si](C)(C)[C@@H]1C[C@@H]2C[C@H](CS[C@@]34CSC[C@@H]3CCS4)C[C@@H]21 (computed, gas phase, atoms numbered as in the SMILES, hydrogens last, ±0.1 kcal/mol)**

conformer: shape | ΔE (kcal/mol)
- 1: C1-Si2-C5-C6 46°; C8-C9-C10-S11 177°; C9-C10-S11-C12 127°; C10-S11-C12-C13 179° | 0.00
- 2: C1-Si2-C5-C6 42°; C8-C9-C10-S11 60°; C9-C10-S11-C12 100°; C10-S11-C12-C13 -174° | 0.42
- 3: C1-Si2-C5-C6 -68°; C8-C9-C10-S11 178°; C9-C10-S11-C12 172°; C10-S11-C12-C13 65° | 0.44
- 4: C1-Si2-C5-C6 -70°; C8-C9-C10-S11 62°; C9-C10-S11-C12 175°; C10-S11-C12-C13 64° | 0.57
- 5: C1-Si2-C5-C6 173°; C8-C9-C10-S11 178°; C9-C10-S11-C12 -170°; C10-S11-C12-C13 -179° | 0.71